Heats of reaction, calculated (isolated molecules, 298.15 K, machine-learned potential, ±2 kJ/mol)

| reaction | type | reaction enthalpy (kJ/mol) |
| --- | --- | --- |
| NC(=O)CC(O)CCO -> NC(=O)CC(=O)CCO + [H][H] | loss of hydrogen from the alcohol | 69 |
| NC(=O)CC(O)CCO + O -> N + O=C(O)CC(O)CCO | hydrolysis of the C(=O)-N bond | 12 |
| NC1CNCNC1 + ClCl -> NC1(Cl)CNCNC1 + Cl | chlorination of a saturated carbon | -160 |
| NC1CNCNC1 + ClCl -> NC1CNC(Cl)NC1 + Cl | chlorination of a saturated carbon | -143 |
| CN(C)CC=NCBr + [H][H] -> CN(C)CCNCBr | hydrogenation of the C=N bond | -122 |
| CN(C)CC=NCBr + ClCl -> CN(C)C(Cl)C=NCBr + Cl | chlorination of a saturated carbon | -137 |
| CC(C)CC(O)=C=O + C -> CCC + CCC(O)=C=O | exchange of groups with methane | 21 |
| CC(C)CC(O)=C=O + C -> CC(C)C + CC(O)=C=O | exchange of groups with methane | 14 |
| CP(C)n1ccnn1 + ClCl -> CP(CCl)n1ccnn1 + Cl | chlorination of a saturated carbon | -104 |
| CP(C)n1ccnn1 + O[N+](=O)[O-] -> CP(C)n1nncc1[N+](=O)[O-] + O | nitration of the aromatic ring with nitric acid | -88 |
| O=CCOC=CCF + Br -> O=CCOCC(Br)CF | addition of hydrogen bromide to the C=C bond | -54 |
| O=CCOC=CCF + Cl -> O=CCOCC(Cl)CF | addition of hydrogen chloride to the C=C bond | -46 |